Effects of one substituent (calculated, isolated molecules, 298.15 K, ±0.5 kcal/mol)

**Bond dissociation enthalpy**

{"substituent": "H", "molecule": "COC(=O)OCCl", "product": "CO[C]=O + [O]CCl", "bond_dissociation_enthalpy_kcal_per_mol": 98.8}
{"substituent": "carboxy", "molecule": "O=C(O)COC(=O)OCCl", "product": "O=[C]OCC(=O)O + [O]CCl", "bond_dissociation_enthalpy_kcal_per_mol": 99.0}
{"substituent": "mercapto", "molecule": "O=C(OCS)OCCl", "product": "O=[C]OCS + [O]CCl", "bond_dissociation_enthalpy_kcal_per_mol": 99.2}
{"substituent": "trifluoromethyl", "molecule": "O=C(OCCl)OCC(F)(F)F", "product": "O=[C]OCC(F)(F)F + [O]CCl", "bond_dissociation_enthalpy_kcal_per_mol": 99.2}
{"substituent": "cyanomethyl", "molecule": "N#CCCOC(=O)OCCl", "product": "N#CCCO[C]=O + [O]CCl", "bond_dissociation_enthalpy_kcal_per_mol": 99.3}
{"substituent": "formyl", "molecule": "O=CCOC(=O)OCCl", "product": "O=[C]OCC=O + [O]CCl", "bond_dissociation_enthalpy_kcal_per_mol": 100.0}

{"substituent": "methylthio", "molecule": "CSc1ccc(Br)cc1", "product": "CSc1[c]cc(Br)cc1 + [H]", "bond_dissociation_enthalpy_kcal_per_mol": 111.3}
{"substituent": "isopropyl", "molecule": "CC(C)c1ccc(Br)cc1", "product": "CC(C)c1[c]cc(Br)cc1 + [H]", "bond_dissociation_enthalpy_kcal_per_mol": 112.1}
{"substituent": "vinyl", "molecule": "C=Cc1ccc(Br)cc1", "product": "C=Cc1[c]cc(Br)cc1 + [H]", "bond_dissociation_enthalpy_kcal_per_mol": 112.3}
{"substituent": "ethyl", "molecule": "CCc1ccc(Br)cc1", "product": "CCc1[c]cc(Br)cc1 + [H]", "bond_dissociation_enthalpy_kcal_per_mol": 112.6}
{"substituent": "phenyl", "molecule": "Brc1ccc(-c2ccccc2)cc1", "product": "Brc1c[c]c(-c2ccccc2)cc1 + [H]", "bond_dissociation_enthalpy_kcal_per_mol": 112.7}
{"substituent": "hydroxymethyl", "molecule": "OCc1ccc(Br)cc1", "product": "OCc1[c]cc(Br)cc1 + [H]", "bond_dissociation_enthalpy_kcal_per_mol": 112.8}
{"substituent": "mercapto", "molecule": "Sc1ccc(Br)cc1", "product": "Sc1[c]cc(Br)cc1 + [H]", "bond_dissociation_enthalpy_kcal_per_mol": 112.9}
{"substituent": "bromo", "molecule": "Brc1ccc(Br)cc1", "product": "Brc1[c]cc(Br)cc1 + [H]", "bond_dissociation_enthalpy_kcal_per_mol": 114.2}
{"substituent": "methylperoxy", "molecule": "COOc1ccc(Br)cc1", "product": "COOc1[c]cc(Br)cc1 + [H]", "bond_dissociation_enthalpy_kcal_per_mol": 114.4}
{"substituent": "carboxy", "molecule": "O=C(O)c1ccc(Br)cc1", "product": "O=C(O)c1[c]cc(Br)cc1 + [H]", "bond_dissociation_enthalpy_kcal_per_mol": 115.1}
{"substituent": "fluoro", "molecule": "Fc1ccc(Br)cc1", "product": "Fc1[c]cc(Br)cc1 + [H]", "bond_dissociation_enthalpy_kcal_per_mol": 115.4}
{"substituent": "methylsulfonyloxy", "molecule": "CS(=O)(=O)Oc1ccc(Br)cc1", "product": "CS(=O)(=O)Oc1[c]cc(Br)cc1 + [H]", "bond_dissociation_enthalpy_kcal_per_mol": 115.7}

**Deprotonation enthalpy**

{"substituent": "dihydroxyboryl", "molecule": "O=C(CCC(=O)C(F)F)B(O)O", "product": "O=C([CH-]CC(=O)C(F)F)B(O)O", "deprotonation_enthalpy_kcal_per_mol": 335.6}
{"substituent": "acetyl", "molecule": "CC(=O)C(=O)CCC(=O)C(F)F", "product": "CC(=O)C(=O)[CH-]CC(=O)C(F)F", "deprotonation_enthalpy_kcal_per_mol": 338.1}
{"substituent": "carbamoyl", "molecule": "NC(=O)C(=O)CCC(=O)C(F)F", "product": "NC(=O)C(=O)[CH-]CC(=O)C(F)F", "deprotonation_enthalpy_kcal_per_mol": 340.2}
{"substituent": "4-chlorophenyl", "molecule": "O=C(CCC(=O)C(F)F)c1ccc(Cl)cc1", "product": "O=C([CH-]CC(=O)C(F)F)c1ccc(Cl)cc1", "deprotonation_enthalpy_kcal_per_mol": 340.7}
{"substituent": "H", "molecule": "O=CCCC(=O)C(F)F", "product": "O=C[CH-]CC(=O)C(F)F", "deprotonation_enthalpy_kcal_per_mol": 345.6}
{"substituent": "acetoxy", "molecule": "CC(=O)OC(=O)CCC(=O)C(F)F", "product": "CC(=O)OC(=O)[CH-]CC(=O)C(F)F", "deprotonation_enthalpy_kcal_per_mol": 347.1}